# Computed geometry (gas phase, Å, at the energy minimum)

20
C7H11NO
H 0.461 3.275 0.851
H 0.832 -1.507 1.504
C 0.625 2.321 0.374
N -1.730 -1.832 -1.598
H -0.224 1.261 2.096
O -1.035 -2.230 1.287
H -1.916 -2.058 -0.632
H 2.183 1.732 1.850
H 0.979 0.150 -1.336
H 0.516 2.322 -0.700
C -0.556 -1.156 -1.857
H -1.943 -2.583 -2.228
C -0.201 -1.363 1.138
C -0.449 -0.077 0.390
H -0.164 -1.284 -2.857
C 0.189 1.089 1.110
C 1.654 1.400 0.970
C 0.071 -0.328 -1.003
H -1.533 0.068 0.349
H 2.241 0.798 0.292
SMILES: N/C=C\[C@@H](C=O)C1CC1

26
C11H13NO
H -0.341 3.880 -1.498
H 1.119 -2.984 -0.504
O -2.028 -1.066 1.213
C 0.113 3.270 -0.729
H -0.829 -0.733 -1.003
C -0.825 -1.097 1.074
H -0.663 -4.494 -1.062
H 0.089 1.493 -1.927
H 1.743 1.081 1.996
C -0.135 -1.146 -0.265
H -2.870 -3.884 -0.921
H 1.831 -0.762 0.509
C -0.891 -3.461 -0.833
H -2.527 -2.322 -0.402
C 0.107 -2.609 -0.543
C 0.356 1.924 -0.970
C 1.168 -0.347 -0.254
H -0.161 -1.170 1.955
C 1.041 3.041 1.476
C 0.944 1.118 0.007
C 1.282 1.692 1.230
H 1.662 -0.490 -1.216
N -2.222 -3.118 -0.943
H 0.267 4.880 0.685
H 1.311 3.470 2.430
C 0.455 3.833 0.497
SMILES: N/C=C\[C@@H](C=O)Cc1ccccc1

15
C4H6N2O3
O -1.939 -1.661 -0.872
C 0.323 1.139 1.058
H 0.113 0.689 -1.491
O -2.142 0.156 -2.046
H 0.985 2.202 2.658
H -0.208 -0.911 1.150
H 0.457 0.649 3.031
O 1.836 -1.108 -2.001
C -0.112 -0.222 -0.945
C 0.813 -1.338 -1.413
C -0.008 -0.047 0.529
N 0.400 1.429 2.399
H 0.506 1.985 0.407
N -1.523 -0.603 -1.322
H 0.499 -2.358 -1.142
SMILES: N/C=C/[C@@H](C=O)[N+](=O)[O-]

15
C4H6N2O3
N 1.953 0.658 -0.860
H 2.588 1.123 -1.481
N -1.373 -1.279 1.175
H -0.917 -1.057 -1.368
H -1.828 1.287 0.759
H 1.045 -0.226 -2.513
C -0.756 1.079 0.882
C -0.145 -0.542 -0.822
O -1.067 -2.038 2.078
O -2.482 -1.183 0.667
C -0.320 -0.357 0.657
H 1.730 1.194 -0.036
H 0.588 -0.562 1.221
C 0.928 -0.040 -1.455
O 0.059 1.945 1.096
SMILES: N/C=C\[C@@H](C=O)[N+](=O)[O-]

15
C4H8N2O
H -3.340 -0.217 1.191
H -1.820 -0.977 -0.396
H -2.162 0.521 2.115
C 0.713 -0.104 -0.767
C -0.237 0.171 0.365
H 0.526 1.837 -1.362
C 1.898 -0.847 -0.190
H 1.665 -1.852 0.200
O 3.009 -0.385 -0.109
H 2.078 1.344 -1.146
N -2.371 -0.215 1.460
N 1.167 1.068 -1.490
H 0.124 0.812 1.164
C -1.471 -0.345 0.413
H 0.220 -0.809 -1.448
SMILES: N/C=C/[C@@H](N)C=O

14
C4H7NO2
H 1.923 0.362 -0.494
O -1.009 -1.914 -0.554
C 1.363 0.408 0.432
C -1.765 0.286 -1.092
C -0.582 -0.589 -0.740
H -0.463 -0.034 1.394
H 1.632 0.881 2.386
H 0.111 -0.524 -1.591
C 0.105 -0.044 0.471
H -1.958 -1.918 -0.740
H 3.034 0.867 1.483
N 2.041 1.020 1.476
O -2.890 -0.149 -1.159
H -1.542 1.349 -1.272
SMILES: N/C=C/[C@@H](O)C=O